Conformers of CC(=O)[C@@H]1C=CCC[C@H]1c1ccc([N+](=O)[O-])cc1 (computed, isolated molecules, atoms numbered as in the SMILES, hydrogens last, ±0.4 kJ/mol)

conformer  shape                                                       relative energy (kJ/mol)
1          C1-C2-C4-C5 -81°; C8-C9-C10-C11 53°; C12-C13-N14-O15 -179°  0.0
2          C1-C2-C4-C5 74°; C8-C9-C10-C11 66°; C12-C13-N14-O15 -1°     5.3
3          C1-C2-C4-C5 -149°; C8-C9-C10-C11 97°; C12-C13-N14-O15 179°  9.0